## Calculated bonds broken and formed (isolated molecules, 298.15 K, bond dissociation enthalpies in kcal/mol, machine-learned potential, ±0.5 kcal/mol)

CC(C)c1ncccc1O + hydrogen sulfide (S) -> Oc1cccnc1S + propane (CCC); broken C-C in CC(C)c1ncccc1O 96.0, S-H in hydrogen sulfide (S) 90.9; formed C-S in Oc1cccnc1S 84.0, C-H in propane (CCC) 98.4; ΔH 186.9 - 182.4 = 4.5 kcal/mol

C=CC(N)C(=O)OCF + chloromethane (CCl) -> methylamine (CN) + C=CC(Cl)C(=O)OCF; broken N-C in C=CC(N)C(=O)OCF 67.4, C-Cl in chloromethane (CCl) 83.6; formed N-C in methylamine (CN) 84.2, C-Cl in C=CC(Cl)C(=O)OCF 61.1; ΔH 151.0 - 145.3 = 5.7 kcal/mol